# Computed reaction thermochemistry (gas phase, 298.15 K, ±3 kJ/mol)

reaction	heat of reaction (kJ/mol)	ΔG (kJ/mol)	log10 K
COC(N)C(=O)OCBr + water, O = COC(N)C(=O)O + OCBr	4.6	-2.8	0.5
COC(N)C(=O)OCBr + chlorine, ClCl = NC(OCCl)C(=O)OCBr + hydrogen chloride, Cl	-133.1	-129.2	22.6
COC(N)C(=O)OCBr + methane, C = COC(C)N + O=COCBr	31.4	20.6	-3.6
COC(N)C(=O)OCBr + hydrogen chloride, Cl = COC(N)C(=O)OCCl + hydrogen bromide, Br	6.8	6.5	-1.1
COC(N)C(=O)OCBr + ammonia, N = COC(N)C(=O)OCN + hydrogen bromide, Br	-10.4	-9.7	1.7
COC(N)C(=O)OCBr + chlorine, ClCl = COC(N)C(=O)OC(Cl)Br + hydrogen chloride, Cl	-102.2	-99.9	17.5
COC(N)C(=O)OCBr + methane, C = CC(=O)OCBr + COCN	14.2	0.1	-0.0
COC(N)C(=O)OCC#N + water, O = COC(N)C(=O)OCC(N)=O	-99.6	-51.0	8.9
COC(N)C(=O)OCC#N + chlorine, ClCl = N#CCOC(=O)C(N)OCCl + hydrogen chloride, Cl	-131.0	-127.0	22.3
COC(N)C(=O)OCC#N + methane, C = hydrogen cyanide, C#N + CCOC(=O)C(N)OC	9.5	7.5	-1.3
COC(N)C(=O)OCC#N + water, O = COC(N)C(=O)O + N#CCO	10.7	3.5	-0.6
COC(N)C(=O)OCC#N + chlorine, ClCl = COC(N)C(=O)OC(Cl)C#N + hydrogen chloride, Cl	-99.4	-96.3	16.9
COC(N)C(=O)OCC#N + methane, C = acetonitrile, CC#N + COC(=O)C(N)OC	-11.7	-17.3	3.0
COC(N)C(=O)OCC(=O)O + methane, C = acetic acid, CC(=O)O + COC(=O)C(N)OC	7.6	-6.0	1.0
COC(N)C(=O)OCC(=O)O + chlorine, ClCl = COC(N)(Cl)C(=O)OCC(=O)O + hydrogen chloride, Cl	-120.2	-116.8	20.5
COC(N)C(=O)OCC(=O)O + water, O = COC(N)C(=O)O + O=C(O)CO	8.7	-0.4	0.1
COC(N)C(=O)OCC(=O)O + chlorine, ClCl = NC(OCCl)C(=O)OCC(=O)O + hydrogen chloride, Cl	-135.1	-131.1	23.0
COC(N)C(=O)OCC(=O)O + methane, C = COC(C)N + O=COCC(=O)O	25.3	14.4	-2.5
COC(N)C(=O)OCC(=O)O + methanol, CO = COC(=O)COC(=O)C(N)OC + water, O	-22.3	-16.9	3.0
COC(N)C(=O)OCC(=O)O = COC(=O)C(N)OC + carbon dioxide, O=C=O	-30.4	-77.5	13.6
COC(N)C(=O)OCC(=O)O + methylamine, CN = CNC(=O)COC(=O)C(N)OC + water, O	-38.3	-35.2	6.2
COC(N)C(=O)OCC(C)(C)C + methane, C = CC(C)(C)COC=O + COC(C)N	22.3	11.9	-2.1
COC(N)C(=O)OCC(C)(C)C + chlorine, ClCl = COC(N)C(=O)OC(Cl)C(C)(C)C + hydrogen chloride, Cl	-123.1	-119.5	20.9
COC(N)C(=O)OCC(C)(C)C + chlorine, ClCl = COC(N)(Cl)C(=O)OCC(C)(C)C + hydrogen chloride, Cl	-135.7	-130.0	22.8
COC(N)C(=O)OCC(C)(C)C + water, O = CC(C)(C)CO + COC(N)C(=O)O	22.9	14.6	-2.6
COC(N)C(=O)OCC(C)(C)C + methane, C = ethane, CC + COC(N)C(=O)OCC(C)C	22.1	16.5	-2.9
COC(N)C(=O)OCC(C)=O + methanol, CO = COC(N)C(=O)OCC(C)(O)OC	-42.3	16.1	-2.8
COC(N)C(=O)OCC(C)=O + chlorine, ClCl = COC(N)(Cl)C(=O)OCC(C)=O + hydrogen chloride, Cl	-125.3	-123.8	21.7
COC(N)C(=O)OCC(C)=O + water, O = CC(=O)CO + COC(N)C(=O)O	7.2	-2.7	0.5
COC(N)C(=O)OCC(C)=O + methane, C = CC(=O)COC=O + COC(C)N	25.7	14.0	-2.4
COC(N)C(=O)OCC(C)=O + water, O = COC(N)C(=O)OCC(C)(O)O	-26.5	22.8	-4.0
COC(N)C(=O)OCC(C)=O + chlorine, ClCl = COC(N)C(=O)OCC(=O)CCl + hydrogen chloride, Cl	-99.5	-95.4	16.7
COC(N)C(=O)OCC(C)=O + hydrogen, [H][H] = COC(N)C(=O)OCC(C)O	-66.0	-29.5	5.2
COC(N)C(=O)OCC(C)=O + methane, C = acetone, CC(C)=O + COC(=O)C(N)OC	14.4	1.7	-0.3
COC(N)C(=O)OCC(F)(F)F + water, O = COC(N)C(=O)O + OCC(F)(F)F	7.2	-0.3	0.1
COC(N)C(=O)OCC(F)(F)F + methane, C = CCOC(=O)C(N)OC + fluoroform, FC(F)F	15.6	7.5	-1.3
COC(N)C(=O)OCC(F)(F)F + chlorine, ClCl = NC(OCCl)C(=O)OCC(F)(F)F + hydrogen chloride, Cl	-131.2	-126.2	22.1
COC(N)C(=O)OCC(F)(F)F + methane, C = CC(=O)OCC(F)(F)F + COCN	4.4	-8.9	1.6
COC(N)C(=O)OCC(F)(F)F + chlorine, ClCl = COC(N)(Cl)C(=O)OCC(F)(F)F + hydrogen chloride, Cl	-130.5	-125.7	22.0